Bond dissociation enthalpies of CCc1cnc(SC)cn1 (computed, isolated molecules, 298.15 K, from a machine-learned potential, ±0.5 kcal/mol):

bond: radicals formed | bond dissociation enthalpy (kcal/mol)
- C-S: CCc1cnc([S])cn1 + methyl radical, [CH3] | 72.7
- C-C: methyl radical, [CH3] + [CH2]c1cnc(SC)cn1 | 77.6
- C-S: CCc1cn[c]cn1 + C[S] | 84.4
- C-H: C[CH]c1cnc(SC)cn1 + hydrogen atom, [H] | 86.3
- C-H: [CH2]Sc1cnc(CC)cn1 + hydrogen atom, [H] | 94.7
- C-C: ethyl radical, [CH2]C + CSc1cn[c]cn1 | 100.6
- C-H: [CH2]Cc1cnc(SC)cn1 + hydrogen atom, [H] | 102.0
- C-H: CCc1cnc(SC)[c]n1 + hydrogen atom, [H] | 106.6
- C-H: CCc1[c]nc(SC)cn1 + hydrogen atom, [H] | 107.5